Electron affinities of radicals, computed (gas phase, 298.15 K, from a machine-learned potential, ±2 kJ/mol)

radical	anion	electron affinity (kJ/mol)
N#CC([O])(CC1CO1)Oc1ccccc1	N#CC([O-])(CC1CO1)Oc1ccccc1	386
[O]C1CCC(C2CC2)CC1	[O-]C1CCC(C2CC2)CC1	191